# Bond dissociation enthalpies (computed, gas phase, 298.15 K, ±1.9 kJ/mol)

## C#CCCC(C)C

bond,radicals formed,bond dissociation enthalpy (kJ/mol)
C-C,C#C[CH2] + [CH2]C(C)C,329
C-C,C#CCC[CH]C + [CH3] (methyl radical),370
C-C,C#CC[CH2] + C[CH]C (isopropyl radical),370
C-H,C#C[CH]CC(C)C + [H] (hydrogen atom),371
C-H,C#CCC[C](C)C + [H] (hydrogen atom),406
C-H,C#CC[CH]C(C)C + [H] (hydrogen atom),420
C-H,C#CCCC([CH2])C + [H] (hydrogen atom),426
C-C,[C]#C + [CH2]CC(C)C,524
C-H,[C]#CCCC(C)C + [H] (hydrogen atom),557

## C#CCCCBr

bond,radicals formed,bond dissociation enthalpy (kJ/mol)
C-Br,C#CCC[CH2] + [Br] (bromine atom),300
C-C,C#C[CH2] + [CH2]CBr,323
C-H,C#C[CH]CCBr + [H] (hydrogen atom),376
C-C,C#CC[CH2] + [CH2]Br,382
C-H,C#CC[CH]CBr + [H] (hydrogen atom),407
C-H,C#CCC[CH]Br + [H] (hydrogen atom),416
C-C,[C]#C + [CH2]CCBr,526
C-H,[C]#CCCCBr + [H] (hydrogen atom),557

## C#CCCCC#CC

bond,radicals formed,bond dissociation enthalpy (kJ/mol)
C-C,C#CC[CH2] + [CH2]C#CC,333
C-C,C#C[CH2] + [CH2]CC#CC,335
C-H,C#CCC[CH]C#CC + [H] (hydrogen atom),374
C-H,C#C[CH]CCC#CC + [H] (hydrogen atom),375
C-H,C#CCCCC#C[CH2] + [H] (hydrogen atom),380
C-H,C#CC[CH]CC#CC + [H] (hydrogen atom),425
C-C,C#CCC[CH2] + [C]#CC,522
C-C,[C]#CCCCC#C + [CH3] (methyl radical),524
C-C,[C]#C + [CH2]CCC#CC,526
C-H,[C]#CCCCC#CC + [H] (hydrogen atom),557

## C#CCCCC=C

bond,radicals formed,bond dissociation enthalpy (kJ/mol)
C-C,C#CC[CH2] + [CH2]C=C (allyl radical),318
C-C,C#C[CH2] + [CH2]CC=C,331
C-H,C#CCC[CH]C=C + [H] (hydrogen atom),362
C-H,C#C[CH]CCC=C + [H] (hydrogen atom),375
C-H,C#CC[CH]CC=C + [H] (hydrogen atom),421
C-C,C#CCC[CH2] + [CH]=C (vinyl radical),422
C-H,C#CCCC[C]=C + [H] (hydrogen atom),450
C-H,[CH]=CCCCC#C + [H] (hydrogen atom),466
C-C,[C]#C + [CH2]CCC=C,526
C-H,[C]#CCCCC=C + [H] (hydrogen atom),557

## C#CCCCCC#C

bond,radicals formed,bond dissociation enthalpy (kJ/mol)
C-C,C#C[CH2] + C#CCC[CH2],330
C-H,C#C[CH]CCCC#C + [H] (hydrogen atom),373
C-C,C#CC[CH2] + C#CC[CH2],383
C-H,C#CC[CH]CCC#C + [H] (hydrogen atom),419
C-C,[C]#C + C#CCCC[CH2],525
C-H,[C]#CCCCCC#C + [H] (hydrogen atom),557

## C#CCCCCC(=O)O

bond,radicals formed,bond dissociation enthalpy (kJ/mol)
C-C,C#C[CH2] + [CH2]CCC(=O)O,330
C-C,C#CCC[CH2] + [CH2]C(=O)O,362
C-H,C#C[CH]CCCC(=O)O + [H] (hydrogen atom),374
C-C,C#CC[CH2] + [CH2]CC(=O)O,379
C-C,C#CCCC[CH2] + O=[C]O,391
C-H,C#CCCC[CH]C(=O)O + [H] (hydrogen atom),395
C-H,C#CC[CH]CCC(=O)O + [H] (hydrogen atom),420
C-H,C#CCC[CH]CC(=O)O + [H] (hydrogen atom),421
C-O,C#CCCCC[C]=O + [OH] (hydroxyl radical),459
O-H,C#CCCCCC([O])=O + [H] (hydrogen atom),459
C-C,[C]#C + [CH2]CCCC(=O)O,525
C-H,[C]#CCCCCC(=O)O + [H] (hydrogen atom),557

## C#CCCCCC=C

bond,radicals formed,bond dissociation enthalpy (kJ/mol)
C-C,C#CCC[CH2] + [CH2]C=C (allyl radical),313
C-C,C#C[CH2] + [CH2]CCC=C,330
C-H,C#CCCC[CH]C=C + [H] (hydrogen atom),357
C-H,C#C[CH]CCCC=C + [H] (hydrogen atom),372
C-C,C#CC[CH2] + [CH2]CC=C,378
C-H,C#CCC[CH]CC=C + [H] (hydrogen atom),417
C-H,C#CC[CH]CCC=C + [H] (hydrogen atom),418
C-C,C#CCCC[CH2] + [CH]=C (vinyl radical),420
C-H,C#CCCCC[C]=C + [H] (hydrogen atom),450
C-H,[CH]=CCCCCC#C + [H] (hydrogen atom),466
C-C,[C]#C + [CH2]CCCC=C,525
C-H,[C]#CCCCCC=C + [H] (hydrogen atom),557

## C#CCCCCCO

bond,radicals formed,bond dissociation enthalpy (kJ/mol)
C-C,C#C[CH2] + [CH2]CCCO,330
C-C,C#CCCC[CH2] + [CH2]O,361
C-H,C#C[CH]CCCCO + [H] (hydrogen atom),373
C-C,C#CCC[CH2] + [CH2]CO,374
C-C,C#CC[CH2] + [CH2]CCO,377
C-O,C#CCCCC[CH2] + [OH] (hydroxyl radical),394
C-H,C#CCCCC[CH]O + [H] (hydrogen atom),398
C-H,C#CCC[CH]CCO + [H] (hydrogen atom),406
C-H,C#CCCC[CH]CO + [H] (hydrogen atom),411
C-H,C#CC[CH]CCCO + [H] (hydrogen atom),420
O-H,C#CCCCCC[O] + [H] (hydrogen atom),438
C-C,[C]#C + [CH2]CCCCO,525
C-H,[C]#CCCCCCO + [H] (hydrogen atom),557